Reaction energies (computed, gas phase, 298.15 K, ±2 kJ/mol):

reaction: reaction enthalpy (kJ/mol)
NS(=O)(=O)C1CCNC1 + ClCl → NS(=O)(=O)C1CCNC1Cl + Cl: -146
NS(=O)(=O)C1CCNC1 + ClCl → NS(=O)(=O)C1(Cl)CCNC1 + Cl: -116
CN(C)C[N+](=O)[O-] + 3 [H][H] → CN(C)CN + 2 O: -433
CN(C)C[N+](=O)[O-] + ClCl → CN(CCl)C[N+](=O)[O-] + Cl: -127
CN(C)C[N+](=O)[O-] + ClCl → CN(C)C(Cl)[N+](=O)[O-] + Cl: -107
CC(O)CC1CC1 + ClCl → CC(O)(Cl)CC1CC1 + Cl: -151
CC(O)CC1CC1 → C=CCC1CC1 + O: 55
CC(O)CC1CC1 → CC=CC1CC1 + O: 46
CC(O)CC1CC1 + [H][H] → CCCCC(C)O: -147
OB(O)C=CC[SiH3] + C=CC=C → OB(O)C1CC=CCC1C[SiH3]: -140
OB(O)C=CC[SiH3] + Cl → OB(O)C(Cl)CC[SiH3]: -50
OB(O)C=CC[SiH3] + Cl → OB(O)CC(Cl)C[SiH3]: -53
OB(O)C=CC[SiH3] + [H][H] → OB(O)CCC[SiH3]: -103
CC#CC(CS)N=O + ClCl → CC#CC(N=O)C(S)Cl + Cl: -108
CC#CC(CS)N=O + [H][H] → CC=CC(CS)N=O: -170
CC#CC(CS)N=O + C → C#CC + CC(CS)N=O: 12
CC#CC(CS)N=O + ClCl → O=NC(C#CCCl)CS + Cl: -98
[N-]=[N+]=NCC=CCCl + ClCl → [N-]=[N+]=NC(Cl)C=CCCl + Cl: -122
[N-]=[N+]=NCC=CCCl + Cl → [N-]=[N+]=NCCC(Cl)CCl: -68
[N-]=[N+]=NCC=CCCl + ClCl → [N-]=[N+]=NCC=CC(Cl)Cl + Cl: -109
[N-]=[N+]=NCC=CCCl + Cl → [N-]=[N+]=NCC(Cl)CCCl: -68